Bonds broken and formed (computed, isolated molecules, 298.15 K, bond dissociation enthalpies in kJ/mol, machine-learned potential, ±2 kJ/mol)

CC(=O)c1cccc(C=CCN)c1 + BrBr -> NCC=CBr + CC(=O)c1cccc(Br)c1; broken C-C in CC(=O)c1cccc(C=CCN)c1 489.2, Br-Br in BrBr 192.5; formed C-Br in NCC=CBr 336.8, C-Br in CC(=O)c1cccc(Br)c1 342.0; ΔH 681.7 - 678.8 = 2.9 kJ/mol

O=C=CCC(F)(F)F + C -> CC=C=O + CC(F)(F)F; broken C-C in O=C=CCC(F)(F)F 395.0, C-H in C 438.0; formed C-C in CC=C=O 385.8, C-H in CC(F)(F)F 444.0; ΔH 833.0 - 829.8 = 3.2 kJ/mol